Geometry (computed, gas phase, Å, at the energy minimum)

16
C5H4F3N3O
F -0.093 0.356 2.981
H -3.254 1.294 -0.570
F 1.867 -0.126 2.228
C -0.080 0.049 -1.411
H 2.697 -0.550 0.242
F 0.350 -1.640 2.332
N 2.040 -0.874 -0.447
C -1.236 0.502 -0.736
C 0.557 -0.350 2.087
H 2.436 -0.886 -1.371
C 0.796 -0.280 -0.409
N -1.110 0.472 0.581
C -2.499 0.988 -1.309
H 0.075 -0.014 -2.472
N 0.153 0.011 0.773
O -2.700 1.049 -2.501
SMILES: Nc1cc(C=O)nn1C(F)(F)F

13
C5H6O2
C -1.044 0.136 1.316
C -0.930 0.447 -0.106
O 0.120 -0.159 -2.176
H -1.178 -0.393 3.516
H -1.873 0.240 -0.611
C 0.155 -0.389 -0.799
H 1.013 0.119 -2.423
C -1.106 -0.151 2.485
H 1.661 -0.172 0.839
H -0.711 1.505 -0.250
C 1.519 -0.058 -0.245
H -0.036 -1.447 -0.579
O 2.411 0.322 -0.967
SMILES: C#CC[C@@H](O)C=O